## Isomers (computed, gas phase, 298.15 K)

### C9H16O2 (±0.9 kJ/mol)

isomer	ΔH relative to the lowest isomer listed (kJ/mol)
C=CO[C@H](/C=C/CC)COC	0
C=CO[C@H](/C=C\CC)COC	4

### C5H8O5 (±1.9 kJ/mol)

isomer	ΔH relative to the lowest isomer listed (kJ/mol)
O=C(O)CC(O)CC(=O)O	0
O=C(O)C[C@H](CO)C(=O)O	15
COC(=O)[C@H](CO)C(=O)O	68
CO[C@H](CC(=O)O)C(=O)O	71
COC(=O)OCOC(C)=O	76
O=C(O)CCCC(=O)OO	260
CC(=O)OOCCC(=O)O	292
COOC(=O)CCC(=O)O	299
COC(=O)CCC(=O)OO	301
COOC(=O)COC(C)=O	350
COC(=O)COOC(C)=O	351
COOC(=O)CC(=O)OC	359

### C13H23NO4S (±1.2 kJ/mol)

isomer	ΔH relative to the lowest isomer listed (kJ/mol)
CC(=O)[C@@H]1CC[C@H]2NCC[C@H](S(C)(=O)=O)O[C@H]2CC1	0
CC(=O)[C@H]1CC[C@H]2NCC[C@H](S(C)(=O)=O)O[C@H]2CC1	0
CC(=O)[C@H]1CC[C@H]2NCC[C@H](S(C)(=O)=O)O[C@@H]2CC1	5
CC(=O)[C@H]1CC[C@H]2NCC[C@@H](S(C)(=O)=O)O[C@H]2CC1	7